Conformers, computed (isolated molecules, atoms numbered as in the SMILES, hydrogens last, from a machine-learned potential, ±0.1 kcal/mol):

C=C(/C=C/CCO)Cc1ccccc1:

conformer	shape	ΔE (kcal/mol)
1	C1-C2-C3-C4 176°; C3-C4-C5-C6 -112°; C4-C5-C6-O7 61°; C5-C6-O7-H23 -60°; C1-C2-C8-C9 116°	0.00
2	C1-C2-C3-C4 -179°; C3-C4-C5-C6 110°; C4-C5-C6-O7 -64°; C5-C6-O7-H23 48°; C1-C2-C8-C9 112°	0.96
3	C1-C2-C3-C4 -179°; C3-C4-C5-C6 107°; C4-C5-C6-O7 -64°; C5-C6-O7-H23 50°; C1-C2-C8-C9 1°	1.05
4	C1-C2-C3-C4 180°; C3-C4-C5-C6 121°; C4-C5-C6-O7 64°; C5-C6-O7-H23 -176°; C1-C2-C8-C9 0°	2.26
5	C1-C2-C3-C4 179°; C3-C4-C5-C6 -16°; C4-C5-C6-O7 -65°; C5-C6-O7-H23 49°; C1-C2-C8-C9 109°	2.34

C=C(/C=C\CCO)Cc1ccccc1:

conformer	shape	ΔE (kcal/mol)
1	C1-C2-C3-C4 -53°; C3-C4-C5-C6 -120°; C4-C5-C6-O7 70°; C5-C6-O7-H23 -47°; C1-C2-C8-C9 114°	0.00
2	C1-C2-C3-C4 -176°; C3-C4-C5-C6 96°; C4-C5-C6-O7 -63°; C5-C6-O7-H23 58°; C1-C2-C8-C9 -108°	0.40
3	C1-C2-C3-C4 174°; C3-C4-C5-C6 112°; C4-C5-C6-O7 173°; C5-C6-O7-H23 166°; C1-C2-C8-C9 115°	0.97
4	C1-C2-C3-C4 68°; C3-C4-C5-C6 119°; C4-C5-C6-O7 62°; C5-C6-O7-H23 65°; C1-C2-C8-C9 -112°	1.34
5	C1-C2-C3-C4 175°; C3-C4-C5-C6 113°; C4-C5-C6-O7 63°; C5-C6-O7-H23 -172°; C1-C2-C8-C9 114°	1.35

C=C(/C=C\CCO)NC(C)=O:

conformer	shape	ΔE (kcal/mol)
1	C1-C2-C3-C4 -55°; C3-C4-C5-C6 -96°; C4-C5-C6-O7 69°; C5-C6-O7-H20 -63°; C1-C2-N8-C9 149°; hydrogen bond O7-H···O11 1.96 Å	0.00
2	C1-C2-C3-C4 -57°; C3-C4-C5-C6 -61°; C4-C5-C6-O7 -52°; C5-C6-O7-H20 85°; C1-C2-N8-C9 145°; hydrogen bond O7-H···O11 1.98 Å	1.82
3	C1-C2-C3-C4 -46°; C3-C4-C5-C6 -139°; C4-C5-C6-O7 -61°; C5-C6-O7-H20 -66°; C1-C2-N8-C9 -2°	2.89
4	C1-C2-C3-C4 -53°; C3-C4-C5-C6 108°; C4-C5-C6-O7 175°; C5-C6-O7-H20 63°; C1-C2-N8-C9 -7°	2.91
5	C1-C2-C3-C4 -154°; C3-C4-C5-C6 -103°; C4-C5-C6-O7 178°; C5-C6-O7-H20 173°; C1-C2-N8-C9 9°	3.22

C=C(/C=C/CCO)c1ccc(C(F)(F)F)cc1:

conformer	shape	ΔE (kcal/mol)
1	C1-C2-C3-C4 -180°; C3-C4-C5-C6 121°; C4-C5-C6-O7 63°; C5-C6-O7-H26 -176°; C1-C2-C8-C9 90°	0.00
2	C1-C2-C3-C4 179°; C3-C4-C5-C6 121°; C4-C5-C6-O7 63°; C5-C6-O7-H26 -176°; C1-C2-C8-C9 93°	0.02
3	C1-C2-C3-C4 180°; C3-C4-C5-C6 117°; C4-C5-C6-O7 177°; C5-C6-O7-H26 -180°; C1-C2-C8-C9 -89°	0.08
4	C1-C2-C3-C4 -169°; C3-C4-C5-C6 6°; C4-C5-C6-O7 -65°; C5-C6-O7-H26 -57°; C1-C2-C8-C9 -125°	0.28
5	C1-C2-C3-C4 171°; C3-C4-C5-C6 5°; C4-C5-C6-O7 -69°; C5-C6-O7-H26 -174°; C1-C2-C8-C9 124°	0.40